## Computed tautomers (isolated molecules, 298.15 K, from a machine-learned potential, ±0.6 kcal/mol)

tautomer A	tautomer B	ΔH (A to B) (kcal/mol)	ΔG (A to B) (kcal/mol)	B at equilibrium (%)
NCc1csc(C(N)=O)n1	N=C(O)c1nc(CN)cs1	12.4	13.0	<1
CC(=O)CC(N)(C#N)CB(O)O	C=C(O)CC(N)(C#N)CB(O)O	10.9	11.5	<1
CC(=O)CC(N)(C#N)CB(O)O	CC(O)=CC(N)(C#N)CB(O)O	9.6	9.8	<1
O=C(CO)Nc1cccc(CO)c1	OC=C(O)Nc1cccc(CO)c1	23.3	23.4	<1
O=C(CO)Nc1cccc(CO)c1	O=CC(O)Nc1cccc(CO)c1	16.9	17.0	<1
O=C(CO)Nc1cccc(CO)c1	OCC(O)=Nc1cccc(CO)c1	11.4	11.5	<1
CC(=O)c1ccc2c(O)c[nH]c2c1	CC(=O)C1=CC2=C(CC1)C(=O)C=N2	32.6	33.1	<1
CC(=O)c1ccc2c(O)c[nH]c2c1	CC(O)=C1C=CC2C(=O)C=NC2=C1	35.1	35.9	<1
CC(=O)c1ccc2c(O)c[nH]c2c1	C=C(O)c1ccc2c(c1)NCC2=O	10.0	11.4	<1
CC(=O)c1ccc2c(O)c[nH]c2c1	C=C(O)C1=CC2=NC=C(O)C2C=C1	48.4	49.7	<1
NCc1cccc(C(=O)NC[N+](=O)[O-])c1	NCc1cccc(C(O)=NC=[N+]([O-])O)c1	16.9	17.4	<1
NCc1cccc(C(=O)NC[N+](=O)[O-])c1	NCc1cccc(C(O)=NC[N+](=O)[O-])c1	13.5	14.1	<1
NCc1cccc(C(=O)NC[N+](=O)[O-])c1	NCc1cccc(C(=O)NC=[N+]([O-])O)c1	10.0	9.6	<1
COC(=O)CC(=O)N(C)C	COC(=O)C=C(O)N(C)C	4.7	5.3	<1
COC(=O)CC(=O)N(C)C	COC(O)=CC(=O)N(C)C	7.8	8.1	<1